# Geometry (calculated, isolated molecules, Å, at the energy minimum)

29
C10H12F2N4O
C -0.4951 -1.6427 -0.5473
H 1.2715 -0.4664 -1.1795
C 1.7746 -2.1200 0.1868
C -0.6418 2.6001 0.0130
H -1.2763 -3.4835 0.3541
H 2.7906 -2.3945 -0.0918
N 1.3487 3.9302 1.2188
N 0.1123 4.0962 1.6873
H 2.5385 3.0086 -0.1641
F -2.9149 2.0515 -0.0454
C 0.9959 -1.5005 -0.9710
H 1.1594 -3.7363 1.5437
C 1.5213 3.1166 0.1833
H -1.1077 -1.9203 -1.4056
O -0.8411 0.0758 1.1155
C -0.8799 3.4401 1.0988
C -0.5137 -2.7315 0.5457
H -1.8670 3.5861 1.5079
N 0.5746 2.4295 -0.4646
H -1.5500 0.2360 -1.9503
C -0.9675 -0.3054 -0.0301
F -1.9339 2.4860 -1.9297
H 1.1631 -2.0801 -1.8796
H -0.7366 -2.2577 1.5005
N -1.5076 0.5208 -0.9880
H 1.8255 -1.4145 1.0181
C 0.9047 -3.3111 0.5749
H 1.0105 -4.0990 -0.1740
C -1.7582 1.8861 -0.7273

Structure: O=C(NC(F)(F)c1cnncn1)C1CCCC1

28
C11H7F5N4O
N -2.1067 -3.2128 -1.5284
H -4.3503 -1.2505 -0.4207
C 0.8633 1.4800 -0.0447
C 3.2403 2.9195 -0.1258
N -1.4334 -2.5712 -0.5385
H 2.2243 4.2177 -1.5027
C -1.8799 -0.7600 1.2088
C -0.4293 0.7424 -0.0612
N -3.3084 -2.7446 -1.5427
C 2.1492 3.3353 -0.8837
F -2.9317 0.0698 1.4150
F -1.7474 -1.4796 2.3512
C 1.9590 1.0599 0.7093
H 0.1089 2.9092 -1.4393
C -0.0378 -2.8450 -0.3601
C -2.2424 -1.6538 0.0663
H 3.9992 1.4461 1.2393
F 0.2559 -2.8577 0.9333
H 4.1649 3.4780 -0.1579
C 3.1471 1.7799 0.6650
N -0.6701 -0.0462 1.0509
O -1.2150 0.7967 -0.9817
F 0.7110 -1.9150 -0.9406
C 0.9647 2.6137 -0.8496
C -3.4348 -1.7871 -0.5812
H 1.9083 0.1541 1.2986
H -0.1672 0.1317 1.9038
F 0.2584 -4.0106 -0.8825

Structure: O=C(NC(F)(F)c1cnnn1C(F)(F)F)c1ccccc1

54
C19H31F2NO
C 1.3153 2.7256 1.8581
H 0.7521 0.8327 2.4861
C -0.1219 -1.0910 -0.5252
F 1.0762 3.2952 3.0624
C 2.1525 0.2492 -2.1840
H 1.0267 3.3940 1.0550
H -0.6459 -2.9893 0.3321
H 3.1701 1.6123 -3.5261
C -0.6798 -0.2221 0.6172
C -0.8813 -2.4167 -0.5725
C 4.7656 0.4583 -0.6760
H 3.6100 2.2402 -1.1089
C 3.4293 0.8839 -2.7576
H 4.0427 0.1218 -3.2452
C -0.0520 1.1543 0.6059
C -2.3860 -2.2313 -0.6754
C 3.7991 -0.7311 -0.5794
H -4.6180 1.5859 2.4185
C -4.4305 -1.1997 0.3793
H 5.0775 2.1050 -2.0529
H 3.9267 -1.2439 0.3763
C -2.7465 0.8133 1.6732
H -2.8882 -3.2014 -0.6895
C 4.2451 1.5311 -1.6452
H -4.9189 -2.1766 0.3609
C -2.2065 -0.0392 0.5248
O -0.1564 1.9159 -0.3346
H -4.6623 -0.7122 -0.5738
H 1.5759 -1.7235 0.6313
H -2.2591 1.7902 1.6825
H -2.6298 -1.7337 -1.6199
H 1.8376 -0.5834 -2.8210
F 2.6600 2.5193 1.8091
H -0.3076 -0.5527 -1.4599
H -4.8115 -0.8803 2.4693
H 4.9034 0.8980 0.3130
H 1.3421 0.9792 -2.1911
C -4.9696 -0.3517 1.5241
H -2.5002 0.3245 2.6234
H 2.2211 0.5738 -0.0620
H -0.5111 -3.0024 -1.4162
H -4.4891 1.5591 0.6686
C 2.3559 -0.2644 -0.7489
C -2.9200 -1.3904 0.4736
N 0.6179 1.5109 1.7565
H -0.4502 -0.7198 1.5688
H 5.7450 0.1066 -1.0046
H -2.4065 0.4870 -0.4168
C -4.2574 0.9941 1.5762
H -6.0457 -0.2090 1.4173
C 1.3777 -1.3802 -0.3916
H 1.6089 -2.2317 -1.0416
H 4.0200 -1.4673 -1.3583
H -2.7022 -1.9164 1.4146

Structure: O=C(NC(F)F)[C@@H]1[C@@H](CC2CCCCC2)CC[C@@H]2CCCC[C@H]21

54
C19H31F2NO
H -1.2900 3.8912 0.1249
C -1.8025 1.7948 0.0099
H 1.4582 1.3621 0.8254
C 0.3890 -1.0475 1.3660
H 0.9541 3.0856 4.1106
H 2.1703 0.5963 2.8923
C -1.1165 0.4289 0.0152
C 1.7774 2.6127 3.5691
H -2.5207 1.8450 0.8345
C 1.3211 1.2749 2.9750
C 0.6776 -2.9495 -3.3169
H 0.7748 -0.8121 -3.5712
C 0.7845 -1.5376 -2.7493
H 1.4098 4.1629 0.5589
H -1.8998 -0.3360 0.0290
H -1.3469 -1.9202 2.0819
H -0.5468 0.8993 -2.0195
H -1.7731 -0.7184 -3.3412
H 0.5622 4.8177 1.9436
H -0.0921 2.8986 -0.6846
H 2.5723 2.4443 4.2956
F -0.6679 -4.1126 0.8290
C -1.7034 -1.4378 -2.5169
O 1.5280 -1.2214 0.9847
F -0.2031 -4.0498 2.9402
H -2.5387 -1.2268 -1.8447
H -2.3699 1.9053 -0.9162
H -0.7038 2.8924 2.2883
H -1.0500 0.3053 2.1527
C -1.8210 -2.8536 -3.0718
H -1.8117 -3.5651 -2.2405
H -0.7377 -4.1911 -4.3796
C 2.2366 3.5467 2.4590
H 1.5000 -3.1420 -4.0076
C -0.7902 2.9204 0.1583
H -0.7234 -2.5099 -4.8859
H 0.6065 0.8012 3.6550
C -0.3699 -1.2227 -1.8022
C 0.0411 -3.4233 1.7649
C -0.3188 0.2907 1.3350
H -0.3167 -1.9413 -0.9757
C 1.0499 3.9183 1.5612
N -0.3871 -2.0888 1.8328
H 0.7755 -3.6688 -2.4981
H -2.7743 -2.9792 -3.5880
H 3.0067 3.0418 1.8708
H 0.7954 0.3982 -1.0125
H 1.7312 -1.4104 -2.2203
C 0.0032 2.7972 1.4535
C 0.6732 1.4288 1.5841
C -0.2531 0.1930 -1.2364
C -0.6621 -3.1665 -4.0123
H 1.0967 -3.4681 1.5227
H 2.6958 4.4470 2.8673

Structure: O=C(NC(F)F)[C@@H]1[C@H](CC2CCCCC2)CC[C@@H]2CCCC[C@H]21

27
C9H7ClF3N5O2
Cl -2.0994 -2.0004 -0.3453
C -1.3270 1.1646 2.7096
C -0.5642 -1.3101 -0.2244
H 0.8606 1.4098 2.5770
C 1.4307 -0.4810 -0.4332
C -0.6798 -1.0356 2.2667
N -1.7840 3.2862 3.2665
N -0.0518 -0.9447 0.9694
O -0.7283 -1.7868 -3.1350
C 1.3677 -1.0242 -4.7858
H 2.1256 -0.4245 -2.9453
H -1.1461 -2.0102 2.3628
F 2.4457 -1.7648 -5.1398
F 1.5266 0.1739 -5.3978
H -3.2776 1.8976 3.0348
O -1.7155 -0.1053 2.4369
N 1.3321 -0.8559 -3.3896
N 1.2005 -0.4246 0.8497
C -0.4758 3.1300 3.1368
H 0.1761 3.9712 3.2953
H 0.1124 -0.8968 2.9992
H 0.4583 -1.5011 -5.1320
N -2.2890 2.0600 2.9985
C -0.1147 1.8089 2.7819
F 2.5866 -0.0474 -0.9110
C 0.3778 -1.0234 -1.1994
C 0.2524 -1.2653 -2.6465

Structure: O=C(NC(F)F)c1c(F)nn(COc2ccn[nH]2)c1Cl

15
C5H4F2N2O2
C 0.7191 -0.2720 0.3225
H 1.2660 -0.6192 2.7424
F 0.1491 0.9072 3.4046
O 1.8566 -0.6787 0.4449
H -1.0601 0.3083 1.1589
C 0.6877 -0.1179 -2.2105
O -0.2283 0.2597 -3.1408
N -1.1822 0.4889 -1.1461
H -2.1788 0.9428 -2.9715
H 1.6505 -0.4426 -2.5538
F -0.5931 -1.1198 3.3000
C 0.2492 -0.2453 2.6983
C 0.1182 0.0179 -0.9924
N -0.1351 -0.0373 1.3640
C -1.3188 0.6081 -2.4206

Structure: O=C(NC(F)F)c1cocn1